## Proton affinities, computed (isolated molecules, 298.15 K, ±3 kJ/mol)

### CC(=O)c1cccc(C(=O)NCN(C)C)c1

ion formed                        atom  proton affinity (kJ/mol)
CC(=O)c1cccc(C(=O)NC[NH+](C)C)c1  N     982.8
CC(=O)c1cccc(C(=[OH+])NCN(C)C)c1  O     911.2
CC(=[OH+])c1cccc(C(=O)NCN(C)C)c1  O     857.9

### CC(=O)c1cccc(C(=O)NCN)c1

ion formed                     atom  proton affinity (kJ/mol)
CC(=O)c1cccc(C(=[OH+])NCN)c1   O     931.8
CC(=O)c1cccc(C(=O)NC[NH3+])c1  N     931.4
CC(=[OH+])c1cccc(C(=O)NCN)c1   O     853.9

### CC(=O)c1cccc(C(=O)NCS)c1

ion formed                    atom  proton affinity (kJ/mol)
CC(=O)c1cccc(C(=[OH+])NCS)c1  O     885.9
CC(=[OH+])c1cccc(C(=O)NCS)c1  O     844.7

### CC(C)(C)CNC(=O)c1cccc(C#N)c1

ion formed                        atom  proton affinity (kJ/mol)
CC(C)(C)CNC(=[OH+])c1cccc(C#N)c1  O     888.2
CC(C)(C)CNC(=O)c1cccc(C#[NH+])c1  N     815.6

### CC(C)(C)CNC(=O)c1cccc(C(=O)O)c1

ion formed                           atom  proton affinity (kJ/mol)
CC(C)(C)CNC(=[OH+])c1cccc(C(=O)O)c1  O     912.1
CC(C)(C)CNC(=O)c1cccc(C(O)=[OH+])c1  O     831.6

### CC(C)(C)CNC(=O)c1cccc(Cl)c1

ion formed                       atom  proton affinity (kJ/mol)
CC(C)(C)CNC(=[OH+])c1cccc(Cl)c1  O     909.2